**Deprotonation enthalpies of C=C(C)C(=C)COC=CNC(C)=O, calculated (isolated molecules, 298.15 K, machine-learned potential, ±0.02 eV)**

| ion formed | atom | deprotonation enthalpy (eV) |
| --- | --- | --- |
| C=C(C)C(=C)COC=C[N-]C(C)=O | N | 15.329 |
| C=C(C)C(=C)COC=CNC([CH2-])=O | C | 16.049 |